## Enthalpies of homolysis of O=C(CF)C(O)c1cccs1, calculated (isolated molecules, 298.15 K, from a machine-learned potential, ±2 kJ/mol)

| bond | radicals formed | enthalpy of homolysis (kJ/mol) |
| --- | --- | --- |
| C-H | O=C(CF)C(O)c1cc[c]s1 + hydrogen atom, [H] | 492.1 |
| C-H | O=C(CF)C(O)c1[c]ccs1 + hydrogen atom, [H] | 485.4 |
| C-H | O=C(CF)C(O)c1c[c]cs1 + hydrogen atom, [H] | 483.3 |
| O-H | [O]C(C(=O)CF)c1cccs1 + hydrogen atom, [H] | 454.9 |
| C-F | [CH2]C(=O)C(O)c1cccs1 + fluorine atom, [F] | 430.0 |
| C-H | O=C([CH]F)C(O)c1cccs1 + hydrogen atom, [H] | 381.8 |
| C-C | O=C([CH]O)CF + [c]1cccs1 | 364.7 |
| C-C | O=[C]C(O)c1cccs1 + [CH2]F | 361.3 |
| C-O | O=C([CH]c1cccs1)CF + hydroxyl radical, [OH] | 310.6 |
| C-H | O=C(CF)[C](O)c1cccs1 + hydrogen atom, [H] | 304.0 |
| C-C | O=[C]CF + O[CH]c1cccs1 | 289.2 |